Reaction energies (calculated, isolated molecules, 298.15 K, machine-learned potential, ±0.03 eV):

reaction	type	reaction enthalpy (eV)
Cc1coc(O)n1 + chlorine (ClCl) ⇌ Cc1nc(O)oc1Cl + hydrogen chloride (Cl)	chlorination of the aromatic ring	-1.106
Cc1coc(O)n1 + nitric acid (O[N+](=O)[O-]) ⇌ Cc1nc(O)oc1[N+](=O)[O-] + water (O)	nitration of the aromatic ring with nitric acid	-1.051
Cc1coc(O)n1 + chlorine (ClCl) ⇌ Oc1nc(CCl)co1 + hydrogen chloride (Cl)	chlorination of a saturated carbon	-1.104
Cc1coc(S(C)(=O)=O)n1 + nitric acid (O[N+](=O)[O-]) ⇌ Cc1nc(S(C)(=O)=O)oc1[N+](=O)[O-] + water (O)	nitration of the aromatic ring with nitric acid	-0.902
Cc1coc(S(C)(=O)=O)n1 + chlorine (ClCl) ⇌ Cc1coc(S(=O)(=O)CCl)n1 + hydrogen chloride (Cl)	chlorination of a saturated carbon	-0.949
Cc1coc(S(C)(=O)=O)n1 + chlorine (ClCl) ⇌ CS(=O)(=O)c1nc(CCl)co1 + hydrogen chloride (Cl)	chlorination of a saturated carbon	-1.088
Cc1coc(S(C)(=O)=O)n1 + chlorine (ClCl) ⇌ Cc1nc(S(C)(=O)=O)oc1Cl + hydrogen chloride (Cl)	chlorination of the aromatic ring	-1.092
Cc1coc([N+](=O)[O-])n1 + chlorine (ClCl) ⇌ O=[N+]([O-])c1nc(CCl)co1 + hydrogen chloride (Cl)	chlorination of a saturated carbon	-1.042
Cc1coc([N+](=O)[O-])n1 + 3 hydrogen ([H][H]) ⇌ Cc1coc(N)n1 + 2 water (O)	reduction of the nitro group with hydrogen	-5.418
Cc1coc([N+](=O)[O-])n1 + nitric acid (O[N+](=O)[O-]) ⇌ Cc1nc([N+](=O)[O-])oc1[N+](=O)[O-] + water (O)	nitration of the aromatic ring with nitric acid	-0.857
Cc1cocn1 + nitric acid (O[N+](=O)[O-]) ⇌ Cc1coc([N+](=O)[O-])n1 + water (O)	nitration of the aromatic ring with nitric acid	-0.855
Cc1cocn1 + chlorine (ClCl) ⇌ ClCc1cocn1 + hydrogen chloride (Cl)	chlorination of a saturated carbon	-1.102
Cc1cocn1 + nitric acid (O[N+](=O)[O-]) ⇌ Cc1ncoc1[N+](=O)[O-] + water (O)	nitration of the aromatic ring with nitric acid	-1.018
Cc1cocn1 + chlorine (ClCl) ⇌ Cc1coc(Cl)n1 + hydrogen chloride (Cl)	chlorination of the aromatic ring	-1.127
Cc1nc(-c2ccccc2)co1 + nitric acid (O[N+](=O)[O-]) ⇌ Cc1nc(-c2ccc([N+](=O)[O-])cc2)co1 + water (O)	nitration of the aromatic ring with nitric acid	-1.344
Cc1nc(-c2ccccc2)co1 + nitric acid (O[N+](=O)[O-]) ⇌ Cc1nc(-c2ccccc2[N+](=O)[O-])co1 + water (O)	nitration of the aromatic ring with nitric acid	-1.119
Cc1nc(-c2ccccc2)co1 + chlorine (ClCl) ⇌ Cc1nc(-c2ccc(Cl)cc2)co1 + hydrogen chloride (Cl)	chlorination of the aromatic ring	-1.280
Cc1nc(-c2ccccc2)co1 + chlorine (ClCl) ⇌ ClCc1nc(-c2ccccc2)co1 + hydrogen chloride (Cl)	chlorination of a saturated carbon	-1.032
Cc1nc(-c2ccccc2)co1 + chlorine (ClCl) ⇌ Cc1nc(-c2ccccc2Cl)co1 + hydrogen chloride (Cl)	chlorination of the aromatic ring	-1.248
Cc1nc(Br)co1 + chlorine (ClCl) ⇌ Cc1nc(Br)c(Cl)o1 + hydrogen chloride (Cl)	chlorination of the aromatic ring	-1.084
Cc1nc(Br)co1 + chlorine (ClCl) ⇌ ClCc1nc(Br)co1 + hydrogen chloride (Cl)	chlorination of a saturated carbon	-1.011
Cc1nc(Br)co1 + hydrogen chloride (Cl) ⇌ Cc1nc(Cl)co1 + hydrogen bromide (Br)	exchange of bromine for chlorine	0.040
Cc1nc(Br)co1 + nitric acid (O[N+](=O)[O-]) ⇌ Cc1nc(Br)c([N+](=O)[O-])o1 + water (O)	nitration of the aromatic ring with nitric acid	-0.908